**Conformers (calculated, gas phase, atoms numbered as in the SMILES, hydrogens last, ±0.4 kJ/mol)**

C[C@H](COC(=O)c1cccnc1)n1ccnc1:

conformer: shape | energy above the lowest (kJ/mol)
1: C1-C2-C3-O4 -175°; C2-C3-O4-C5 -76°; C3-O4-C5-O6 -6°; O4-C5-C7-C8 -13°; C1-C2-N13-C14 53° | 0.0
2: C1-C2-C3-O4 -178°; C2-C3-O4-C5 -77°; C3-O4-C5-O6 -1°; O4-C5-C7-C8 176°; C1-C2-N13-C14 54° | 1.3
3: C1-C2-C3-O4 -176°; C2-C3-O4-C5 -77°; C3-O4-C5-O6 -3°; O4-C5-C7-C8 172°; C1-C2-N13-C14 -140° | 3.3
4: C1-C2-C3-O4 -178°; C2-C3-O4-C5 118°; C3-O4-C5-O6 8°; O4-C5-C7-C8 9°; C1-C2-N13-C14 63° | 5.5
5: C1-C2-C3-O4 58°; C2-C3-O4-C5 80°; C3-O4-C5-O6 -1°; O4-C5-C7-C8 -1°; C1-C2-N13-C14 53° | 5.5

C[S@](=O)CC(=O)/C=C/C(C)(C)C:

1: C1-S2-C4-C5 41°; S2-C4-C5-O6 -97°; C4-C5-C7-C8 -7°; C7-C8-C9-C10 -125° | 0.0
2: C1-S2-C4-C5 51°; S2-C4-C5-O6 -105°; C4-C5-C7-C8 176°; C7-C8-C9-C10 -121° | 4.4
3: C1-S2-C4-C5 -166°; S2-C4-C5-O6 98°; C4-C5-C7-C8 5°; C7-C8-C9-C10 125° | 6.2
4: C1-S2-C4-C5 -72°; S2-C4-C5-O6 6°; C4-C5-C7-C8 -1°; C7-C8-C9-C10 -123° | 9.3
5: C1-S2-C4-C5 -177°; S2-C4-C5-O6 110°; C4-C5-C7-C8 -176°; C7-C8-C9-C10 0° | 9.9

C[S@](=O)CC(=O)/C=C\C(C)(C)C:

1: C1-S2-C4-C5 51°; S2-C4-C5-O6 -101°; C4-C5-C7-C8 159°; C7-C8-C9-C10 -48° | 0.0
2: C1-S2-C4-C5 48°; S2-C4-C5-O6 -104°; C4-C5-C7-C8 164°; C7-C8-C9-C10 -170° | 0.0
3: C1-S2-C4-C5 -67°; S2-C4-C5-O6 108°; C4-C5-C7-C8 168°; C7-C8-C9-C10 -175° | 4.6
4: C1-S2-C4-C5 -74°; S2-C4-C5-O6 16°; C4-C5-C7-C8 171°; C7-C8-C9-C10 -56° | 7.1

O=C[C@H](/C=C/c1ccco1)C1CC1:

1: O1-C2-C3-C4 -109°; C2-C3-C4-C5 -120°; C4-C5-C6-C7 179°; C2-C3-C11-C12 -154° | 0.0
2: O1-C2-C3-C4 -123°; C2-C3-C4-C5 110°; C4-C5-C6-C7 178°; C2-C3-C11-C12 -152° | 1.2
3: O1-C2-C3-C4 -127°; C2-C3-C4-C5 118°; C4-C5-C6-C7 179°; C2-C3-C11-C12 84° | 3.0
4: O1-C2-C3-C4 126°; C2-C3-C4-C5 118°; C4-C5-C6-C7 -179°; C2-C3-C11-C12 95° | 3.4
5: O1-C2-C3-C4 126°; C2-C3-C4-C5 -34°; C4-C5-C6-C7 179°; C2-C3-C11-C12 159° | 4.7

CC(=O)c1ccc2cccc(C(C)(C)C)c2c1:

1: C1-C2-C4-C5 -180°; C10-C11-C12-C13 -1° | 0.0
2: C1-C2-C4-C5 0°; C10-C11-C12-C13 118° | 0.9

NN[C@H]1CCC[C@H]2C[C@H](NC(=O)Nc3cccc(C(=O)O)c3)[C@@H]21:

1: H24-N1-N2-C3 97°; N1-N2-C3-C4 -176°; C8-C9-N10-C11 71°; C9-N10-C11-O12 -14°; N10-C11-N13-C14 11°; N2 on C3 equatorial; C8 on C7 equatorial; C9 on C23 equatorial; hydrogen bond N1-H···O20 2.25 Å | 0.0
2: H24-N1-N2-C3 90°; N1-N2-C3-C4 70°; C8-C9-N10-C11 74°; C9-N10-C11-O12 6°; N10-C11-N13-C14 -3°; N2 on C3 equatorial; C8 on C7 equatorial; C9 on C23 equatorial; hydrogen bond N1-H···O20 2.17 Å | 4.8
3: H24-N1-N2-C3 -84°; N1-N2-C3-C4 76°; C8-C9-N10-C11 -169°; C9-N10-C11-O12 -9°; N10-C11-N13-C14 179° | 18.1
4: H24-N1-N2-C3 85°; N1-N2-C3-C4 75°; C8-C9-N10-C11 -167°; C9-N10-C11-O12 -12°; N10-C11-N13-C14 -172° | 18.5
5: H24-N1-N2-C3 89°; N1-N2-C3-C4 72°; C8-C9-N10-C11 78°; C9-N10-C11-O12 11°; N10-C11-N13-C14 -177°; N2 on C3 equatorial; C8 on C7 equatorial; C9 on C23 equatorial | 22.1